Computed conformers of C[S@](=O)C[C@@](N)(O)CC#N (gas phase, atoms numbered as in the SMILES, hydrogens last, ±0.004 eV)

conformer	shape	ΔE (eV)
1	C1-S2-C4-C5 163°; S2-C4-C5-N6 172°; C4-C5-N6-H16 61°; C4-C5-O7-H18 45°; C4-C5-C8-C9 51°; hydrogen bond O7-H···O3 1.87 Å	0.000
2	C1-S2-C4-C5 95°; S2-C4-C5-N6 -59°; C4-C5-N6-H16 73°; C4-C5-O7-H18 -61°; C4-C5-C8-C9 -53°; hydrogen bond N6-H···O3 2.23 Å; hydrogen bond O7-H···O3 1.97 Å	0.029
3	C1-S2-C4-C5 160°; S2-C4-C5-N6 173°; C4-C5-N6-H16 66°; C4-C5-O7-H18 47°; C4-C5-C8-C9 172°; hydrogen bond O7-H···O3 1.89 Å	0.042
4	C1-S2-C4-C5 162°; S2-C4-C5-N6 178°; C4-C5-N6-H16 158°; C4-C5-O7-H18 43°; C4-C5-C8-C9 59°; hydrogen bond O7-H···O3 1.87 Å	0.068
5	C1-S2-C4-C5 172°; S2-C4-C5-N6 -73°; C4-C5-N6-H16 169°; C4-C5-O7-H18 63°; C4-C5-C8-C9 -65°; hydrogen bond N6-H···O3 2.08 Å	0.093